# Enthalpies of isomers, computed (gas phase, 298.15 K, from a machine-learned potential, ±1.9 kJ/mol)

## C7H9NO3S

| isomer | ΔH relative to the lowest isomer listed (kJ/mol) |
| --- | --- |
| Nc1ccc(CS(=O)(=O)O)cc1 | 0.0 |
| COC(=O)CC(=O)SCCC#N | 31.7 |
| O=C(OCCCO)c1cnsc1 | 35.8 |
| O=S(=O)(NCO)c1ccccc1 | 61.8 |
| CS[C@@H](Nc1ccco1)C(=O)O | 72.9 |
| CS(=O)(=O)[C@@H]1CC[C@@H](C#N)C1=O | 89.3 |
| COc1cc(S(C)(=O)=O)ccn1 | 98.0 |
| COc1ccnc(S(C)(=O)=O)c1 | 115.6 |
| COc1ccncc1S(C)(=O)=O | 127.8 |
| CS(=O)(=O)[C@@H]1N[C@H]1c1ccco1 | 232.3 |
| CS(=O)(=O)c1cc(C2CC2)no1 | 309.2 |
| C=C[C@@H](S/C=C\[N+](=O)[O-])[C@H]1CO1 | 529.8 |

## C6H9N2P

| isomer | ΔH relative to the lowest isomer listed (kJ/mol) |
| --- | --- |
| CP(C)c1ncccn1 | 0.0 |
| CP(C)c1ccncn1 | 1.3 |
| CP(C)c1cncnc1 | 6.4 |
| CP(C)c1cnccn1 | 19.0 |
| CP(C)CC(C#N)C#N | 50.7 |
| CP(C)c1cccnn1 | 92.5 |
| CP(C)c1ccnnc1 | 95.3 |
| CP(C)/C=C/C=N/C#N | 112.4 |

## C11H14F6N2O2

| isomer | ΔH relative to the lowest isomer listed (kJ/mol) |
| --- | --- |
| O=C(O)[C@@]12NCCCC[C@H]1[C@H](F)CN2C(F)(F)C(F)(F)F | 0.0 |
| O=C(O)[C@@]12NCCCC[C@@H]1[C@@H](F)CN2C(F)(F)C(F)(F)F | 0.3 |
| O=C(O)[C@@]12NCCCC[C@@H]1[C@H](F)CN2C(F)(F)C(F)(F)F | 0.4 |
| O=C(O)[C@@]12NCCCC[C@H]1[C@@H](F)CN2C(F)(F)C(F)(F)F | 15.1 |

## C7H9NO3

| isomer | ΔH relative to the lowest isomer listed (kJ/mol) |
| --- | --- |
| CC(=O)Nc1cocc1CO | 0.0 |
| COC(=O)c1cocc1CN | 15.2 |
| CC(=O)Oc1cocc1CN | 33.0 |